# Enthalpies of homolysis of CC1CNC1=O, calculated (gas phase, 298.15 K, machine-learned potential, ±1.8 kJ/mol)

{"bond": "N-H", "radicals_formed": "CC1C[N]C1=O + [H] (hydrogen atom)", "enthalpy_of_homolysis_kj_per_mol": 453}
{"bond": "C-H", "radicals_formed": "[CH2]C1CNC1=O + [H] (hydrogen atom)", "enthalpy_of_homolysis_kj_per_mol": 423}
{"bond": "C-H", "radicals_formed": "CC1[CH]NC1=O + [H] (hydrogen atom)", "enthalpy_of_homolysis_kj_per_mol": 410}
{"bond": "C-H", "radicals_formed": "C[C]1CNC1=O + [H] (hydrogen atom)", "enthalpy_of_homolysis_kj_per_mol": 405}
{"bond": "C-C", "radicals_formed": "[CH3] (methyl radical) + O=C1[CH]CN1", "enthalpy_of_homolysis_kj_per_mol": 381}